Enthalpies of isomers of C13H17FSi (calculated, isolated molecules, 298.15 K, ±0.2 kcal/mol)

isomer	enthalpy above the lowest of these (kcal/mol)
C[Si](C)(C)/C=C\C=C\c1ccc(F)cc1	1.6
C[Si](C)(C)/C=C/C=C/c1ccc(F)cc1	0.0
C[Si](C)(C)/C=C\C=C/c1ccc(F)cc1	4.4
C[Si](C)(C)/C=C/C=C\c1ccc(F)cc1	2.3